**Computed conformers (gas phase, atoms numbered as in the SMILES, hydrogens last, machine-learned potential, ±0.4 kJ/mol)**

CC(C)[C@@]1(N)CCN[C@@H]2CCC[C@H](C(F)F)C[C@H]2C1

conformer,shape,relative energy (kJ/mol)
1,C1-C2-C4-N5 171°; C2-C4-N5-H27 58°; C12-C13-C14-F15 63°,0.00
2,C1-C2-C4-N5 65°; C2-C4-N5-H27 -60°; C12-C13-C14-F15 175°,2.49
3,C1-C2-C4-N5 57°; C2-C4-N5-H27 53°; C12-C13-C14-F15 175°,2.54
4,C1-C2-C4-N5 48°; C2-C4-N5-H27 -73°; C12-C13-C14-F15 61°; hydrogen bond N5-H···N8 2.24 Å,2.91
5,C1-C2-C4-N5 -178°; C2-C4-N5-H27 64°; C12-C13-C14-F15 175°,2.95

CC(C)[C@@]1(/N=C(/Cl)c2nonc2F)CC[C@H](NO)C1

conformer,shape,relative energy (kJ/mol)
1,C1-C2-C4-N5 60°; C2-C4-N5-C6 132°; N5-C6-C8-N9 93°; C15-C16-N17-O18 69°; C16-N17-O18-H33 -119°; hydrogen bond O18-H···N9 2.22 Å,0.00
2,C1-C2-C4-N5 -170°; C2-C4-N5-C6 -84°; N5-C6-C8-N9 50°; C15-C16-N17-O18 -75°; C16-N17-O18-H33 125°,2.09
3,C1-C2-C4-N5 -61°; C2-C4-N5-C6 -144°; N5-C6-C8-N9 73°; C15-C16-N17-O18 71°; C16-N17-O18-H33 -132°,4.15
4,C1-C2-C4-N5 -180°; C2-C4-N5-C6 52°; N5-C6-C8-N9 61°; C15-C16-N17-O18 50°; C16-N17-O18-H33 126°,8.33
5,C1-C2-C4-N5 178°; C2-C4-N5-C6 -55°; N5-C6-C8-N9 -65°; C15-C16-N17-O18 -173°; C16-N17-O18-H33 -127°,10.51

CC(C)[C@@]1(/N=C(\Cl)c2nonc2F)CC[C@@H](NO)C1

conformer,shape,relative energy (kJ/mol)
1,C1-C2-C4-N5 -177°; C2-C4-N5-C6 71°; N5-C6-C8-N9 179°; C15-C16-N17-O18 -75°; C16-N17-O18-H33 124°,0.00
2,C1-C2-C4-N5 61°; C2-C4-N5-C6 -173°; N5-C6-C8-N9 176°; C15-C16-N17-O18 69°; C16-N17-O18-H33 -125°,2.21
3,C1-C2-C4-N5 -178°; C2-C4-N5-C6 70°; N5-C6-C8-N9 176°; C15-C16-N17-O18 -57°; C16-N17-O18-H33 -127°,2.33
4,C1-C2-C4-N5 -173°; C2-C4-N5-C6 66°; N5-C6-C8-N9 178°; C15-C16-N17-O18 67°; C16-N17-O18-H33 -128°,3.49
5,C1-C2-C4-N5 64°; C2-C4-N5-C6 66°; N5-C6-C8-N9 177°; C15-C16-N17-O18 -174°; C16-N17-O18-H33 -128°,3.66

CC(C)[C@@]1(/N=C(\Cl)c2nonc2F)CC[C@H](NO)C1

conformer,shape,relative energy (kJ/mol)
1,C1-C2-C4-N5 178°; C2-C4-N5-C6 -71°; N5-C6-C8-N9 -179°; C15-C16-N17-O18 57°; C16-N17-O18-H33 126°,0.00
2,C1-C2-C4-N5 63°; C2-C4-N5-C6 172°; N5-C6-C8-N9 179°; C15-C16-N17-O18 169°; C16-N17-O18-H33 125°,1.20
3,C1-C2-C4-N5 -47°; C2-C4-N5-C6 -62°; N5-C6-C8-N9 -173°; C15-C16-N17-O18 56°; C16-N17-O18-H33 124°,2.66
4,C1-C2-C4-N5 -60°; C2-C4-N5-C6 172°; N5-C6-C8-N9 176°; C15-C16-N17-O18 57°; C16-N17-O18-H33 127°,2.83
5,C1-C2-C4-N5 170°; C2-C4-N5-C6 65°; N5-C6-C8-N9 179°; C15-C16-N17-O18 170°; C16-N17-O18-H33 124°,4.30

CC(C)[C@@]1(/N=C/C2(C)CC2)C[C@@H](CN)[C@@H]1NO

conformer,shape,relative energy (kJ/mol)
1,C1-C2-C4-N5 59°; C2-C4-N5-C6 93°; N5-C6-C7-C8 -1°; C11-C12-C13-N14 179°; C12-C13-N14-H38 -166°; hydrogen bond O17-H···N5 1.90 Å,0.00
2,C1-C2-C4-N5 59°; C2-C4-N5-C6 111°; N5-C6-C7-C8 -1°; C11-C12-C13-N14 175°; C12-C13-N14-H38 -176°,1.07
3,C1-C2-C4-N5 53°; C2-C4-N5-C6 92°; N5-C6-C7-C8 178°; C11-C12-C13-N14 52°; C12-C13-N14-H38 -58°; hydrogen bond N16-H···N5 2.29 Å,5.65
4,C1-C2-C4-N5 160°; C2-C4-N5-C6 96°; N5-C6-C7-C8 177°; C11-C12-C13-N14 -70°; C12-C13-N14-H38 65°; hydrogen bond N16-H···N5 2.28 Å,9.35
5,C1-C2-C4-N5 58°; C2-C4-N5-C6 159°; N5-C6-C7-C8 -161°; C11-C12-C13-N14 52°; C12-C13-N14-H38 75°,9.39

CC(C)[C@@]1(/N=C/C2(C)CC2)C[C@H](CN)[C@@H]1NO

conformer,shape,relative energy (kJ/mol)
1,C1-C2-C4-N5 57°; C2-C4-N5-C6 106°; N5-C6-C7-C8 1°; C11-C12-C13-N14 -167°; C12-C13-N14-H38 -176°; hydrogen bond O17-H···N14 1.95 Å,0.00
2,C1-C2-C4-N5 -68°; C2-C4-N5-C6 101°; N5-C6-C7-C8 -1°; C11-C12-C13-N14 -166°; C12-C13-N14-H38 179°; hydrogen bond O17-H···N5 2.05 Å,1.76
3,C1-C2-C4-N5 -68°; C2-C4-N5-C6 104°; N5-C6-C7-C8 167°; C11-C12-C13-N14 -177°; C12-C13-N14-H38 52°,11.72
4,C1-C2-C4-N5 -71°; C2-C4-N5-C6 90°; N5-C6-C7-C8 179°; C11-C12-C13-N14 73°; C12-C13-N14-H38 178°; hydrogen bond N16-H···N5 2.27 Å,23.87
5,C1-C2-C4-N5 50°; C2-C4-N5-C6 74°; N5-C6-C7-C8 -179°; C11-C12-C13-N14 -176°; C12-C13-N14-H38 -64°; hydrogen bond N16-H···N5 2.21 Å,23.91